Conformers (calculated, isolated molecules, atoms numbered as in the SMILES, hydrogens last, from a machine-learned potential, ±0.004 eV):

**COC(=O)c1cccc(Cl)c1N[C@H]1COc2c1nnc1ccoc21**

| conformer | shape | relative energy (eV) |
| --- | --- | --- |
| 1 | C1-O2-C3-O4 -3°; O2-C3-C5-C6 19°; C9-C11-N12-C13 -75°; C11-N12-C13-C14 168°; hydrogen bond N12-H···O4 1.92 Å | 0.000 |
| 2 | C1-O2-C3-O4 -5°; O2-C3-C5-C6 24°; C9-C11-N12-C13 -74°; C11-N12-C13-C14 160°; hydrogen bond N12-H···O4 1.92 Å | 0.012 |
| 3 | C1-O2-C3-O4 3°; O2-C3-C5-C6 -175°; C9-C11-N12-C13 -75°; C11-N12-C13-C14 -178° | 0.118 |

**COC(=O)c1cccc(Cl)c1OCCC(C)C**

| conformer | shape | relative energy (eV) |
| --- | --- | --- |
| 1 | C1-O2-C3-O4 0°; O2-C3-C5-C6 -32°; C9-C11-O12-C13 -88°; C11-O12-C13-C14 -169°; O12-C13-C14-C15 -58° | 0.000 |
| 2 | C1-O2-C3-O4 2°; O2-C3-C5-C6 -156°; C9-C11-O12-C13 82°; C11-O12-C13-C14 -170°; O12-C13-C14-C15 -69° | 0.016 |
| 3 | C1-O2-C3-O4 -1°; O2-C3-C5-C6 -33°; C9-C11-O12-C13 -88°; C11-O12-C13-C14 -171°; O12-C13-C14-C15 -174° | 0.033 |

**COC(=O)c1cccc(/N=N/c2cccc(C(=O)O)n2)c1**

| conformer | shape | relative energy (eV) |
| --- | --- | --- |
| 1 | C1-O2-C3-O4 0°; O2-C3-C5-C6 -1°; C8-C9-N10-N11 1°; N10-N11-C12-C13 3°; C15-C16-C17-O18 0°; hydrogen bond O19-H···N20 1.98 Å | 0.000 |
| 2 | C1-O2-C3-O4 0°; O2-C3-C5-C6 178°; C8-C9-N10-N11 -1°; N10-N11-C12-C13 -7°; C15-C16-C17-O18 0°; hydrogen bond O19-H···N20 1.98 Å | 0.000 |
| 3 | C1-O2-C3-O4 0°; O2-C3-C5-C6 -180°; C8-C9-N10-N11 -178°; N10-N11-C12-C13 12°; C15-C16-C17-O18 -1°; hydrogen bond O19-H···N20 1.99 Å | 0.004 |